Electron affinities of radicals, computed (gas phase, 298.15 K, ±0.5 kcal/mol):

{"radical": "COC([CH]C(=O)O)OC", "anion": "COC([CH-]C(=O)O)OC", "electron_affinity_kcal_per_mol": 50.7}
{"radical": "COC(CC([O])=O)OC", "anion": "COC(CC(=O)[O-])OC", "electron_affinity_kcal_per_mol": 81.9}
{"radical": "[NH]C(=O)c1nnn[nH]1", "anion": "[NH-]C(=O)c1nnn[nH]1", "electron_affinity_kcal_per_mol": 89.1}
{"radical": "NC(=O)C1=NN=N[N]1", "anion": "NC(=O)c1nnn[n-]1", "electron_affinity_kcal_per_mol": 105.8}